Effects of one substituent (calculated, gas phase, 298.15 K, machine-learned potential, ±2 kJ/mol)

Bond dissociation enthalpy:

| substituent | molecule | product | bond dissociation enthalpy (kJ/mol) |
| --- | --- | --- | --- |
| methyl | CCC(=O)C(=O)CCCO | CC[C]=O + O=[C]CCCO | 311.0 |
| phenyl | O=C(CCCO)C(=O)Cc1ccccc1 | O=[C]CCCO + O=[C]Cc1ccccc1 | 316.9 |
| acetyl | CC(=O)CC(=O)C(=O)CCCO | CC(=O)C[C]=O + O=[C]CCCO | 319.1 |
| carbamoyl | NC(=O)CC(=O)C(=O)CCCO | NC(=O)C[C]=O + O=[C]CCCO | 327.9 |
| H | CC(=O)C(=O)CCCO | C[C]=O + O=[C]CCCO | 310.2 |
| 2-oxopropyl | CC(=O)CCC(=O)C(=O)CCCO | CC(=O)CC[C]=O + O=[C]CCCO | 316.2 |
| 4-aminophenyl | Nc1ccc(CC(=O)C(=O)CCCO)cc1 | Nc1ccc(C[C]=O)cc1 + O=[C]CCCO | 317.6 |

| substituent | molecule | product | bond dissociation enthalpy (kJ/mol) |
| --- | --- | --- | --- |
| hydroxymethyl | O=NOCC(O)CCO | [CH2]ON=O + O[CH]CCO | 351.6 |
| benzyl | O=NOCC(O)CCc1ccccc1 | [CH2]ON=O + O[CH]CCc1ccccc1 | 358.1 |
| tert-butyl | CC(C)(C)CC(O)CON=O | CC(C)(C)C[CH]O + [CH2]ON=O | 352.6 |
| methoxycarbonyl | COC(=O)CC(O)CON=O | COC(=O)C[CH]O + [CH2]ON=O | 353.8 |
| H | CC(O)CON=O | C[CH]O + [CH2]ON=O | 358.0 |
| mercapto | O=NOCC(O)CS | [CH2]ON=O + O[CH]CS | 347.0 |
| ethynyl | C#CCC(O)CON=O | C#CC[CH]O + [CH2]ON=O | 357.5 |
| fluoro | O=NOCC(O)CF | [CH2]ON=O + O[CH]CF | 351.1 |

Proton affinity:

| substituent | molecule | product | proton affinity (kJ/mol) |
| --- | --- | --- | --- |
| methylthio | C=CC(CC)OC(=O)CSC | C=CC(CC)[OH+]C(=O)CSC | 804.6 |
| H | C=CC(CC)OC(C)=O | C=CC(CC)[OH+]C(C)=O | 776.4 |
| allyl | C=CCCC(=O)OC(C=C)CC | C=CCCC(=O)[OH+]C(C=C)CC | 808.3 |
| isopropyl | C=CC(CC)OC(=O)CC(C)C | C=CC(CC)[OH+]C(=O)CC(C)C | 789.1 |
| cyanomethyl | C=CC(CC)OC(=O)CCC#N | C=CC(CC)[OH+]C(=O)CCC#N | 776.7 |
| ethyl | C=CC(CC)OC(=O)CCC | C=CC(CC)[OH+]C(=O)CCC | 786.1 |